# Electron affinities of radicals, calculated (gas phase, 298.15 K, machine-learned potential, ±0.6 kcal/mol)

radical: anion | electron affinity (kcal/mol)
- CSc1cc(C[O])cc(C(C)C)c1: CSc1cc(C[O-])cc(C(C)C)c1 | 52.4
- O=C([N]C#Cc1ccnnc1)c1ccon1: O=C([N-]C#Cc1ccnnc1)c1ccon1 | 86.8